Calculated geometry (gas phase, Å, at the energy minimum)

S/C=C/C=N\CCl, C4H6ClNS

Rotational constants (GHz): 3.550, 0.725, 0.625

13
S/C=C/C=N\CCl C4H6ClNS
C -0.2427 1.9006 -1.1090
Cl -1.6865 1.1305 -1.8602
H -0.5029 2.0915 -0.0685
H -0.8996 -0.0682 0.4895
H -0.1113 2.8367 -1.6366
H -1.6840 -1.6993 2.0987
C 0.0686 -0.5349 0.3718
N 0.9461 1.1012 -1.2510
C 0.3769 -1.6498 1.0545
C 1.0394 0.0342 -0.5491
H 1.9681 -0.5233 -0.6544
S -0.6157 -2.4993 2.1977
H 1.3437 -2.1200 0.9166

S/N=C/C=C/Br, C3H4BrNS

Rotational constants (GHz): 28.091, 0.412, 0.406

10
S/N=C/C=C/Br C3H4BrNS
H 1.0818 1.6142 3.3071
N 0.4669 0.5080 1.4507
C 0.0877 0.4646 0.2254
Br -0.8773 -2.5328 -2.5315
S 0.7204 2.0528 2.0996
H -0.7118 -0.0390 -2.3014
C -0.5495 -0.9015 -1.6726
H 0.0016 -1.7052 0.2038
C -0.1528 -0.8215 -0.3999
H -0.0671 1.3602 -0.3812

S/N=C\C=C\Br, C3H4BrNS

Rotational constants (GHz): 7.166, 0.537, 0.500

10
S/N=C\C=C\Br C3H4BrNS
C 0.1012 0.2907 -0.8278
N -0.1731 1.5380 -0.9629
C 0.0453 -0.5084 0.3875
H -0.8215 3.5552 -0.2555
H 0.4100 -0.2154 -1.7384
S -0.6639 2.4089 0.4090
H -0.2569 -0.0435 1.3170
Br 0.3221 -2.9054 1.8656
H 0.6723 -2.3153 -0.5475
C 0.3645 -1.8048 0.3531

S/N=C\C=C/C1CC1, C6H9NS

Rotational constants (GHz): 7.458, 0.590, 0.571

17
S/N=C\C=C/C1CC1 C6H9NS
C -0.2323 -0.4015 -0.6168
S -3.5814 2.1101 0.5258
H 3.2066 -0.3278 -0.7033
H 1.2092 -2.6932 -0.4900
H 2.3640 -2.1545 0.8110
H -4.1257 3.0201 1.3362
H 2.0472 -0.8736 -1.9974
C 1.1012 -0.5253 -0.0188
N -2.0966 2.0826 1.3542
C 2.2668 -0.7996 -0.9430
H -0.2574 1.3313 1.4983
C -1.2394 0.3954 -0.2158
H 1.3176 0.0885 0.8415
C -1.1755 1.2949 0.9216
C 1.7672 -1.8830 -0.0455
H -0.4056 -1.0325 -1.4831
H -2.1658 0.3681 -0.7750

S/N=C/C=C/C1CCC1, C7H11NS

Rotational constants (GHz): 7.781, 0.370, 0.367

20
S/N=C/C=C/C1CCC1 C7H11NS
H -2.3509 -0.2948 -0.9526
H -0.7762 -2.1703 1.8316
C 1.3500 0.7630 -0.1398
H 1.0700 2.8793 0.2900
H -1.5474 -1.4930 -1.9872
C 0.0717 0.4160 0.0691
H -1.8525 -3.2214 -0.1847
C -2.2114 -2.2241 0.0648
C 1.8114 2.1294 -0.0001
N 3.0429 2.4209 -0.2163
C -1.2984 -1.5481 1.1087
H 2.0917 0.0271 -0.4262
H -3.2773 -2.2707 0.2717
C -1.7164 -1.1816 -0.9591
H 4.7498 3.8848 -0.3220
H 0.3208 -1.6520 -0.3460
H -1.8280 -0.7537 1.6355
S 3.4591 4.0565 -0.0296
C -0.4703 -0.9565 -0.0623
H -0.6387 1.1893 0.3544

S/N=C\C=C/C1CCC1, C7H11NS

Rotational constants (GHz): 5.506, 0.458, 0.452

20
S/N=C\C=C/C1CCC1 C7H11NS
H 1.0045 -1.5565 1.8757
H 0.5596 -1.9666 -1.7894
H -3.0214 4.8342 -0.6639
S -2.9386 3.6244 -0.1070
H 0.0623 1.9777 -1.0547
H 2.2820 -0.4175 1.4049
C 0.5926 -1.9492 -0.7028
C 0.5120 -0.5642 -0.0069
H -0.1745 -2.6169 -0.3101
C -1.4289 1.0582 0.2563
C -0.8964 2.1285 -0.5704
H 2.1686 -3.1769 0.3670
H -1.3240 -0.8286 1.1269
C 1.5291 -1.1076 1.0318
C 1.9462 -2.1779 0.0018
C -0.8102 -0.1123 0.4920
H 0.9954 0.1852 -0.6315
H -2.3988 1.2252 0.7091
N -1.4338 3.2715 -0.8153
H 2.7743 -1.8308 -0.6136